Calculated positions (Å) and forces (eV/Å, ±0.009), distorted molecules. Atoms in the order of the SMILES, hydrogens last

# COCOP(=O)(OC)OC

Energy above the relaxed shape: 0.249 eV

C1: at (-1.143, -1.951, 1.594); force (0.035, 0.007, -0.011)
O2: at (-0.202, -2.065, 0.534); force (-0.048, -0.009, 0.027)
C3: at (0.939, -1.314, 0.746); force (0.036, -0.014, 0.011)
O4: at (0.663, 0.086, 0.753); force (-0.003, -0.006, 0.006)
P5: at (0.304, 0.784, -0.633); force (0.211, 0.305, 0.045)
O6: at (1.092, 0.277, -1.751); force (-0.017, -0.014, 0.002)
O7: at (0.442, 2.297, -0.257); force (0.125, 0.632, 0.119)
C8: at (1.747, 2.892, 0.017); force (0.960, -6.022, -0.705)
O9: at (-1.253, 0.697, -0.795); force (0.030, -0.004, 0.021)
C10: at (-1.803, -0.232, -1.744); force (-0.040, 0.007, -0.015)
H11: at (-1.550, -0.942, 1.649); force (0.003, 0.000, -0.006)
H12: at (-1.940, -2.656, 1.380); force (-0.010, -0.010, -0.004)
H13: at (-0.678, -2.207, 2.548); force (0.001, 0.000, -0.005)
H14: at (1.626, -1.545, -0.064); force (0.000, 0.004, 0.010)
H15: at (1.376, -1.515, 1.726); force (-0.011, 0.005, -0.010)
H16: at (2.152, 2.361, 0.916); force (-0.294, 0.835, -0.548)
H17: at (2.415, 2.595, -0.832); force (-0.477, 0.682, 0.651)
H18: at (1.646, 3.877, 0.136); force (-0.542, 3.610, 0.408)
H19: at (-1.328, -0.103, -2.712); force (0.003, 0.002, 0.008)
H20: at (-2.862, -0.002, -1.805); force (0.033, -0.002, -0.001)
H21: at (-1.656, -1.250, -1.394); force (0.004, -0.006, 0.000)

# CN(/C=C\F)CC(F)F

Energy above the relaxed shape: 0.624 eV

C1: at (-0.691, 1.738, -0.179); force (0.887, 2.517, 2.058)
N2: at (0.287, 0.696, -0.285); force (0.661, -0.231, 1.461)
C3: at (0.275, 0.017, -1.438); force (-0.386, -0.152, -3.290)
C4: at (0.658, -1.207, -1.793); force (-0.236, 0.455, -0.775)
F5: at (1.096, -2.083, -0.904); force (0.641, -1.290, 0.854)
C6: at (0.720, -0.037, 0.909); force (-4.293, 2.575, 1.525)
C7: at (-0.386, -0.986, 1.400); force (1.093, -0.587, 2.071)
F8: at (-1.474, -0.268, 1.806); force (0.428, -0.484, -0.654)
F9: at (0.061, -1.643, 2.615); force (-0.454, 0.963, -2.085)
H10: at (-1.714, 1.416, -0.073); force (-0.342, -0.245, 0.068)
H11: at (-0.612, 2.442, -1.019); force (0.020, -0.477, 0.005)
H12: at (-0.411, 2.403, 0.751); force (-0.684, -1.367, -1.602)
H13: at (-0.072, 0.562, -2.338); force (0.173, -0.047, 0.824)
H14: at (0.680, -1.560, -2.822); force (-0.084, 0.151, 0.403)
H15: at (0.831, 0.696, 1.731); force (0.033, -0.243, -0.413)
H16: at (1.598, -0.504, 0.788); force (2.927, -1.797, -0.746)
H17: at (-0.626, -1.779, 0.687); force (-0.383, 0.259, 0.298)

# O=[N+]([O-])c1ccc([C@@H]2CC[C@H](S)C2)cc1

Energy above the relaxed shape: 1.850 eV

O1: at (-3.973, 0.356, -3.431); force (-0.600, -0.140, -0.272)
N2: at (-3.044, 1.133, -3.430); force (1.306, 0.180, 0.662)
O3: at (-2.866, 2.069, -4.201); force (-0.373, -0.420, 0.183)
C4: at (-1.988, 0.907, -2.376); force (0.509, 3.709, -3.064)
C5: at (-2.040, -0.135, -1.563); force (-6.016, -3.011, -1.346)
C6: at (-1.185, -0.329, -0.615); force (4.112, 0.205, 3.462)
C7: at (-0.141, 0.615, -0.403); force (1.756, -1.460, 0.723)
C8: at (0.968, 0.353, 0.630); force (1.929, 2.245, -3.222)
C9: at (1.877, -0.873, 0.374); force (-3.944, -2.354, 1.419)
C10: at (2.371, -1.203, 1.805); force (-1.286, -0.125, -1.910)
C11: at (1.141, -0.956, 2.657); force (-0.831, -0.200, -0.987)
S12: at (-0.105, -2.349, 2.686); force (0.896, 0.392, -0.136)
C13: at (0.451, 0.272, 1.974); force (-0.863, 0.748, 4.403)
C14: at (0.020, 1.672, -1.234); force (-2.263, 0.567, -3.078)
C15: at (-0.951, 1.807, -2.319); force (1.550, 3.517, 0.258)
H16: at (-2.994, -0.742, -1.660); force (1.544, 0.345, 0.051)
H17: at (-1.175, -1.201, 0.003); force (-0.324, -0.372, 0.365)
H18: at (1.725, 1.260, 0.542); force (-1.571, -1.458, 0.200)
H19: at (1.127, -1.776, 0.100); force (1.828, 1.820, 0.222)
H20: at (2.582, -0.729, -0.379); force (1.142, 0.127, -1.084)
H21: at (2.749, -2.196, 1.820); force (0.364, -0.845, 0.368)
H22: at (3.136, -0.521, 2.040); force (1.030, 0.888, 0.679)
H23: at (1.423, -0.818, 3.658); force (0.111, 0.465, 1.340)
H24: at (0.803, -3.256, 3.082); force (-0.237, -0.077, -0.018)
H25: at (0.685, 1.226, 2.580); force (-0.241, -1.433, -0.835)
H26: at (-0.657, 0.200, 2.053); force (0.686, -0.128, -0.223)
H27: at (0.823, 2.387, -1.231); force (0.180, -0.032, 0.443)
H28: at (-0.883, 2.842, -2.963); force (-0.392, -3.154, 1.397)

# N#C[C@@H]1[C@@H]2[C@H]1[C@H]2C(F)(F)F

Energy above the relaxed shape: 7.038 eV

N1: at (-3.395, -0.627, 1.590); force (-13.979, -3.656, 2.334)
C2: at (-2.368, -0.383, 1.463); force (15.145, 4.695, -4.034)
C3: at (-1.039, 0.145, 0.942); force (-4.035, 0.711, 15.803)
C4: at (-0.691, 0.454, -0.235); force (8.025, 0.023, -3.327)
C5: at (-0.151, -0.811, 0.358); force (3.087, 9.071, 0.520)
C6: at (0.936, 0.367, -0.007); force (-6.834, -4.097, 0.348)
C7: at (1.628, -0.072, -1.101); force (6.283, -0.449, -10.687)
F8: at (1.014, -0.892, -2.286); force (1.104, 1.951, 4.651)
F9: at (1.990, 1.151, -2.017); force (-0.764, -2.778, 2.820)
F10: at (2.957, -0.699, -0.950); force (-4.317, 1.719, 0.262)
H11: at (-0.602, 1.009, 1.887); force (-1.262, -2.660, -2.264)
H12: at (-0.973, 0.476, -1.114); force (-3.433, 0.897, -7.988)
H13: at (-0.163, -1.756, 0.378); force (-0.124, -6.950, -0.576)
H14: at (1.399, 1.001, 0.636); force (1.104, 1.522, 2.138)

# COCOCC(F)(F)F

Energy above the relaxed shape: 5.754 eV

C1: at (1.353, -1.624, 1.067); force (-1.717, -3.268, -5.181)
O2: at (1.629, -0.489, 0.124); force (2.676, -0.581, 2.022)
C3: at (1.297, 0.819, 0.639); force (-15.719, -24.467, 15.040)
O4: at (-0.170, 0.579, 0.517); force (-0.684, 3.715, -0.717)
C5: at (-0.585, 0.700, -0.849); force (2.567, 0.726, -0.779)
C6: at (-2.066, 0.652, -1.050); force (2.037, 3.070, 2.289)
F7: at (-2.517, -0.415, -0.473); force (-1.523, -0.963, -0.223)
F8: at (-2.603, 1.778, -0.356); force (-0.028, -1.854, -1.850)
F9: at (-2.266, 0.709, -2.359); force (-1.224, -0.044, 0.424)
H10: at (1.581, -1.695, 2.117); force (0.435, 1.220, 0.305)
H11: at (0.205, -1.990, 0.883); force (2.568, 1.275, 0.789)
H12: at (1.929, -2.547, 0.501); force (-1.120, 2.382, 1.610)
H13: at (1.278, 0.666, 1.818); force (1.004, 1.453, -2.403)
H14: at (1.686, 1.402, 0.269); force (11.761, 18.840, -12.008)
H15: at (-0.231, -0.278, -1.293); force (0.031, 1.465, -0.471)
H16: at (-0.153, 1.744, -1.369); force (-1.063, -2.968, 1.152)

# [N-]=[N+]=CCCc1ccccc1

Energy above the relaxed shape: 0.475 eV

N1: at (-0.453, 1.455, -2.568); force (-0.684, -0.776, 0.522)
N2: at (-1.215, 0.754, -2.056); force (2.211, 2.809, -1.791)
C3: at (-2.052, -0.015, -1.539); force (-0.330, -3.033, 1.911)
C4: at (-1.526, -1.343, -0.938); force (-0.933, 0.096, -1.946)
C5: at (-1.062, -1.295, 0.479); force (-1.101, 0.584, 2.100)
C6: at (0.088, -0.357, 0.685); force (-0.229, -0.217, -0.039)
C7: at (-0.111, 0.969, 1.089); force (2.682, -0.979, -0.958)
C8: at (0.996, 1.830, 1.122); force (0.375, 0.317, 0.712)
C9: at (2.308, 1.404, 0.856); force (-1.419, -2.374, -0.906)
C10: at (2.455, 0.026, 0.449); force (1.312, 1.027, 0.311)
C11: at (1.359, -0.842, 0.385); force (0.667, 2.443, 0.467)
H12: at (-3.037, 0.309, -1.337); force (-0.657, 0.479, -0.048)
H13: at (-2.376, -2.046, -1.063); force (0.657, 0.150, 0.169)
H14: at (-0.696, -1.685, -1.586); force (-0.410, 0.024, 0.248)
H15: at (-0.793, -2.304, 0.827); force (-0.085, 0.246, -0.169)
H16: at (-1.909, -0.935, 1.150); force (0.795, -0.554, -0.777)
H17: at (-1.062, 1.307, 1.318); force (-1.650, 0.640, 0.414)
H18: at (0.838, 2.842, 1.480); force (0.017, 0.008, -0.200)
H19: at (3.165, 2.046, 0.869); force (0.094, 0.276, 0.141)
H20: at (3.502, -0.324, 0.212); force (-1.414, 0.257, 0.267)
H21: at (1.508, -1.837, 0.112); force (0.104, -1.421, -0.427)